# Acidities, calculated (isolated molecules, 298.15 K, machine-learned potential, ±2 kJ/mol)

## CC(=O)Oc1ccc2cc(O)oc2c1

ion formed: atom | deprotonation enthalpy (kJ/mol)
CC(=O)Oc1ccc2cc([O-])oc2c1: O | 1354.3
[CH2-]C(=O)Oc1ccc2cc(O)oc2c1: C | 1511.2

## N#CCCCCc1ccccc1

N#C[CH-]CCCc1ccccc1: C | 1547.9

## COC(=O)c1cccc(NCC(C)C)c1

COC(=O)c1cccc([N-]CC(C)C)c1: N | 1495.4